Vibrations, computed (isolated molecules, harmonic)

O=C(C[C@H]1CO1)/N=C\CCO, C7H11NO3

Frequencies (harmonic, cm-1): 26, 68, 77, 127, 140, 170, 192, 232, 308, 355, 394, 459, 495, 544, 554, 665, 705, 783, 842, 857, 879, 902, 944, 959, 987, 1026, 1073, 1106, 1114, 1114, 1165, 1173, 1191, 1224, 1252, 1260, 1306, 1355, 1378, 1399, 1429, 1447, 1449, 1473, 1482, 1521, 1533, 1736, 1750, 3023, 3047, 3056, 3085, 3100, 3115, 3122, 3130, 3142, 3239, 3756
Zero-point energy: 475 kJ/mol
Entropy at 298.15 K (vibrations below 60 cm^-1 counted as 60): 438.3 J/(mol K)
Rotational constants (GHz): 1.450, 0.975, 0.725

O=C(C[C@H]1CO1)/N=C\CF, C6H8FNO2

Frequencies (harmonic, cm-1): 35, 46, 68, 89, 136, 160, 278, 324, 371, 421, 467, 513, 668, 675, 795, 801, 850, 889, 956, 970, 1067, 1084, 1090, 1099, 1112, 1166, 1180, 1222, 1257, 1276, 1289, 1312, 1364, 1424, 1445, 1465, 1496, 1535, 1727, 1766, 3056, 3067, 3117, 3127, 3128, 3131, 3158, 3214
Zero-point energy: 364 kJ/mol
Entropy at 298.15 K (vibrations below 60 cm^-1 counted as 60): 424.6 J/(mol K)
Rotational constants (GHz): 1.769, 0.964, 0.725

O=C(C[C@H]1CO1)/N=C\OC(F)(F)F, C6H6F3NO3

Frequencies (harmonic, cm-1): 26, 28, 34, 83, 90, 110, 170, 191, 283, 350, 408, 426, 444, 456, 514, 604, 624, 642, 706, 758, 782, 813, 884, 931, 939, 956, 964, 1098, 1116, 1127, 1165, 1176, 1213, 1231, 1254, 1270, 1288, 1316, 1322, 1428, 1440, 1463, 1536, 1770, 1798, 3056, 3110, 3116, 3149, 3201, 3212
Zero-point energy: 335 kJ/mol
Entropy at 298.15 K (vibrations below 60 cm^-1 counted as 60): 468.7 J/(mol K)
Rotational constants (GHz): 1.166, 0.545, 0.435

O=C(C[C@H]1CO1)/N=C/c1ccccc1, C11H11NO2

Frequencies (harmonic, cm-1): 23, 33, 64, 75, 92, 134, 178, 233, 278, 305, 367, 408, 411, 475, 526, 580, 610, 626, 701, 715, 770, 803, 852, 864, 873, 918, 946, 957, 986, 998, 1013, 1017, 1025, 1046, 1095, 1100, 1116, 1159, 1162, 1174, 1175, 1192, 1243, 1258, 1295, 1332, 1347, 1354, 1404, 1442, 1470, 1487, 1532, 1538, 1628, 1651, 1674, 1763, 3044, 3064, 3100, 3111, 3164, 3178, 3187, 3198, 3206, 3208, 3213
Zero-point energy: 521 kJ/mol
Entropy at 298.15 K (vibrations below 60 cm^-1 counted as 60): 474.6 J/(mol K)
Rotational constants (GHz): 2.294, 0.242, 0.236

O=C(CCCO)/N=C/F, C5H8FNO2

Frequencies (harmonic, cm-1): 53, 81, 126, 141, 190, 204, 280, 308, 382, 412, 508, 566, 609, 694, 842, 890, 916, 955, 984, 1035, 1081, 1109, 1128, 1168, 1230, 1238, 1299, 1368, 1384, 1391, 1407, 1435, 1475, 1487, 1521, 1752, 1777, 3033, 3051, 3056, 3089, 3102, 3111, 3177, 3808
Zero-point energy: 352 kJ/mol
Entropy at 298.15 K (vibrations below 60 cm^-1 counted as 60): 403.0 J/(mol K)
Rotational constants (GHz): 2.632, 1.007, 0.883

O=C(CCCl)/N=C/O, C4H6ClNO2

Frequencies (harmonic, cm-1): 52, 78, 100, 120, 212, 239, 269, 395, 529, 584, 671, 697, 787, 810, 944, 1025, 1044, 1079, 1119, 1164, 1236, 1296, 1304, 1370, 1382, 1412, 1465, 1502, 1685, 1759, 3061, 3103, 3112, 3164, 3174, 3755
Zero-point energy: 273 kJ/mol
Entropy at 298.15 K (vibrations below 60 cm^-1 counted as 60): 394.4 J/(mol K)
Rotational constants (GHz): 6.559, 0.570, 0.531